Isomers of C10H17NO, computed (gas phase, 298.15 K, from a machine-learned potential, ±0.9 kJ/mol):

{"isomer": "CC(=O)N[C@@H]1CC[C@H](C2CC2)C1", "enthalpy_above_the_lowest_of_these_kj_per_mol": 0.0}
{"isomer": "CC(=O)N[C@@H]1CC[C@@H](C2CC2)C1", "enthalpy_above_the_lowest_of_these_kj_per_mol": 1.0}